## Bond lengths and angles (computed, isolated molecules, atoms numbered as in the SMILES, hydrogens last)

### C#C[C@H]1C[C@@H](C(=O)CC)[C@@H](NN)C1

bond,length (Å)
C1#C2,1.206
C2-C3,1.458
C3-C4,1.532
C4-C5,1.531
C5-C6,1.508
C6=O7,1.217
C6-C8,1.507
C8-C9,1.516
C5-C10,1.580
C10-N11,1.449
N11-N12,1.437
C10-C13,1.535
C13-C3,1.531
C1-H14,1.061
C3-H15,1.094
C4-H16,1.091
C4-H17,1.089
C5-H18,1.091
C8-H19,1.095
C8-H20,1.093
C9-H21,1.088
C9-H22,1.088
C9-H23,1.089
C10-H24,1.088
N11-H25,1.014
N12-H26,1.013
N12-H27,1.011
C13-H28,1.087
C13-H29,1.092

angle,value (degrees)
C1-C2-C3,178.9
C2-C3-C4,114.1
C2-C3-C13,114.0
C4-C3-C13,101.9
C3-C4-C5,103.1
C4-C5-C6,112.2
C4-C5-C10,104.7
C6-C5-C10,113.6
C5-C6-O7,120.6
C5-C6-C8,117.2
O7-C6-C8,122.2
C6-C8-C9,113.7
C5-C10-N11,118.2
C5-C10-C13,104.9

### C#C[C@@H]1C[C@@H](C(=O)CC)[C@@H](NN)C1

bond,length (Å)
C1#C2,1.206
C2-C3,1.460
C3-C4,1.555
C4-C5,1.542
C5-C6,1.511
C6=O7,1.215
C6-C8,1.512
C8-C9,1.517
C5-C10,1.529
C10-N11,1.460
N11-N12,1.433
C10-C13,1.522
C13-C3,1.547
C1-H14,1.061
C3-H15,1.089
C4-H16,1.087
C4-H17,1.089
C5-H18,1.096
C8-H19,1.093
C8-H20,1.093
C9-H21,1.088
C9-H22,1.088
C9-H23,1.088
C10-H24,1.096
N11-H25,1.013
N12-H26,1.010
N12-H27,1.015
C13-H28,1.091
C13-H29,1.086

angle,value (degrees)
C1-C2-C3,178.5
C2-C3-C4,112.9
C2-C3-C13,112.6
C4-C3-C13,105.5
C3-C4-C5,104.7
C4-C5-C6,114.3
C4-C5-C10,104.1
C6-C5-C10,117.0
C5-C6-O7,122.4
C5-C6-C8,116.2
O7-C6-C8,121.4
C6-C8-C9,113.3
C5-C10-N11,109.4
C5-C10-C13,101.5